**Computed conformers (gas phase, atoms numbered as in the SMILES, hydrogens last, from a machine-learned potential, ±0.4 kJ/mol)**

C=C(CO/C=C/c1ccc(F)cc1)c1ccco1

conformer,shape,energy above the lowest (kJ/mol)
1,C1-C2-C3-O4 -117°; C2-C3-O4-C5 179°; C3-O4-C5-C6 2°; C5-C6-C7-C8 25°; C1-C2-C14-C15 178°,0.00
2,C1-C2-C3-O4 -135°; C2-C3-O4-C5 74°; C3-O4-C5-C6 -2°; C5-C6-C7-C8 154°; C1-C2-C14-C15 -178°,0.88
3,C1-C2-C3-O4 11°; C2-C3-O4-C5 82°; C3-O4-C5-C6 -7°; C5-C6-C7-C8 -23°; C1-C2-C14-C15 -179°,1.24
4,C1-C2-C3-O4 -124°; C2-C3-O4-C5 63°; C3-O4-C5-C6 166°; C5-C6-C7-C8 157°; C1-C2-C14-C15 179°,2.33
5,C1-C2-C3-O4 9°; C2-C3-O4-C5 81°; C3-O4-C5-C6 -7°; C5-C6-C7-C8 19°; C1-C2-C14-C15 -180°,2.46

C=C(CO/C=C\c1ccc(F)cc1)c1ccco1

conformer,shape,energy above the lowest (kJ/mol)
1,C1-C2-C3-O4 127°; C2-C3-O4-C5 -63°; C3-O4-C5-C6 167°; C5-C6-C7-C8 -168°; C1-C2-C14-C15 -176°,0.00
2,C1-C2-C3-O4 -127°; C2-C3-O4-C5 62°; C3-O4-C5-C6 -170°; C5-C6-C7-C8 172°; C1-C2-C14-C15 177°,0.04
3,C1-C2-C3-O4 -127°; C2-C3-O4-C5 64°; C3-O4-C5-C6 -162°; C5-C6-C7-C8 165°; C1-C2-C14-C15 177°,0.07
4,C1-C2-C3-O4 -121°; C2-C3-O4-C5 -179°; C3-O4-C5-C6 166°; C5-C6-C7-C8 4°; C1-C2-C14-C15 178°,1.77
5,C1-C2-C3-O4 122°; C2-C3-O4-C5 177°; C3-O4-C5-C6 -163°; C5-C6-C7-C8 173°; C1-C2-C14-C15 -178°,1.81

CC(=O)N[C@@H]1C(=O)NC(=O)[C@H]1C(F)F

conformer,shape,energy above the lowest (kJ/mol)
1,C1-C2-N4-C5 -171°; C2-N4-C5-C6 52°; C9-C11-C12-F13 64°,0.00
2,C1-C2-N4-C5 171°; C2-N4-C5-C6 -174°; C9-C11-C12-F13 53°,9.26
3,C1-C2-N4-C5 170°; C2-N4-C5-C6 -121°; C9-C11-C12-F13 66°,17.23
4,C1-C2-N4-C5 169°; C2-N4-C5-C6 179°; C9-C11-C12-F13 179°,17.83
5,C1-C2-N4-C5 175°; C2-N4-C5-C6 -124°; C9-C11-C12-F13 177°,24.57